Bonds broken and formed, calculated (isolated molecules, 298.15 K, bond dissociation enthalpies in kJ/mol, machine-learned potential, ±2 kJ/mol)

N#CCC(F)C(F)F + ClCl → N#CCC(F)Cl + FC(F)Cl; broken C-C in N#CCC(F)C(F)F 392.1, Cl-Cl in ClCl 242.0; formed C-Cl in N#CCC(F)Cl 354.4, C-Cl in FC(F)Cl 360.9; ΔH 634.1 - 715.3 = -81.2 kJ/mol

O=C(O)CC(F)Br + Br → BrBr + O=C(O)CCF; broken Br-C in O=C(O)CC(F)Br 292.9, Br-H in Br 364.7; formed Br-Br in BrBr 192.5, C-H in O=C(O)CCF 419.7; ΔH 657.6 - 612.2 = 45.4 kJ/mol

O=C(O)CC(F)Cl + ClCl → FC(Cl)Cl + O=C(O)CCl; broken C-C in O=C(O)CC(F)Cl 362.4, Cl-Cl in ClCl 242.0; formed C-Cl in FC(Cl)Cl 337.0, C-Cl in O=C(O)CCl 317.5; ΔH 604.4 - 654.5 = -50.1 kJ/mol